Geometry (calculated, isolated molecules, Å, at the energy minimum):

54
C18H32N2OS
H -5.3251 -2.2893 -2.4453
H 1.0567 1.1093 3.4285
C 3.4901 2.2405 3.5937
H 1.1248 2.4548 2.3062
H -6.8077 -0.4958 -3.2817
H -5.3057 -2.3129 -4.2123
C -3.9590 0.7520 -2.2741
C 1.0987 -0.9218 1.5969
H -3.8049 1.4321 -1.4385
H 5.3449 -0.4541 1.6618
H 3.0995 -0.4369 3.6432
S 2.8668 -1.2354 1.4141
H 5.4637 2.6597 4.3899
C 4.8839 1.8021 4.0528
H 0.7855 -1.2422 2.5930
C 5.0039 -0.1375 2.6490
H -1.5655 1.1072 -0.8833
N 5.5626 1.1841 2.9229
C -2.5278 -2.5935 -3.0970
H 2.0880 1.0732 -0.2050
C -1.1428 0.1077 -1.0132
C -3.5292 -1.4592 -3.2956
H -3.5470 -1.0314 -1.1928
H -0.3429 0.6252 1.5672
N -1.7516 -0.4962 -2.1850
H 3.3540 1.6987 1.5183
H 0.6040 -1.5700 0.8740
C -5.7294 -0.3810 -3.3653
H -0.4170 -1.9576 -2.9361
C 2.9510 1.3416 2.4671
H 5.3326 -0.8923 3.3751
H 4.7991 1.1113 4.9054
C -1.3468 -1.9036 -2.3731
H 6.5530 1.1007 3.1022
H -2.9579 -3.3710 -2.4647
H 0.6566 2.0807 -0.0978
O -5.3503 0.4630 -2.2885
H -1.4017 -0.4730 -0.1098
C -5.0183 -1.7320 -3.3335
C 0.7341 0.5460 1.3846
H -5.5076 0.1217 -4.3157
H -3.6551 1.2532 -3.2016
H -1.1730 -2.3799 -1.3966
H -3.2534 -0.9068 -4.2003
C 3.4650 -0.0796 2.6747
H 0.5848 0.6920 -2.1099
C 1.0116 1.0476 -0.0339
C 0.3670 0.2262 -1.1471
C 1.4243 1.4113 2.4413
H 2.8019 2.2162 4.4421
H 3.5202 3.2694 3.2332
H 0.8186 -0.7680 -1.1779
C -3.2011 -0.5502 -2.1275
H -2.2261 -3.0565 -4.0343
SMILES: C(C[C@H]1CS[C@H]2CNCC[C@@H]2C1)CN1CC[C@H]2CCOC[C@@H]21

54
C18H32N2OS
H -0.3760 2.4066 0.2341
O -0.8392 4.9848 -0.6409
H -3.5972 4.3596 1.5674
N 3.7583 -5.4577 -0.7684
H -2.9853 1.6113 -1.6678
H -4.2508 2.6823 0.1249
C -1.6079 3.8100 -0.8223
C 2.1759 -4.5899 0.8401
H 4.3025 -4.6888 1.1417
S 2.7812 -1.8130 -2.1675
N -2.3633 1.7242 0.3608
H -1.3678 5.3909 2.6487
H 3.4979 -6.2662 1.1331
H -3.3410 0.2244 -0.6480
H -4.1527 1.5020 1.4295
C -0.7305 -0.6609 -0.3007
C 0.7366 -2.6169 0.2445
C 2.1282 -3.2454 0.1126
C -3.1349 3.4141 1.8513
H 1.3919 -5.2374 0.4400
H 1.8028 -4.0010 -1.8766
C -1.2596 5.6803 0.5194
C -0.9884 4.8639 1.7699
H -2.6719 4.0744 -0.8931
C -1.6058 3.4725 1.6768
H -1.3029 3.3890 -1.7790
H 1.9683 -4.4364 1.9018
C 3.8869 -4.1637 -1.4230
H 4.6570 -3.5311 -0.9566
H 0.0932 4.7732 1.8857
C 1.6313 -0.7856 -1.2121
H -0.3650 -0.0801 0.5503
C 0.3861 -1.5659 -0.8159
H -3.4022 3.2232 2.8885
H -2.3269 5.9209 0.4299
C -1.3884 2.8100 0.3154
H 1.3921 0.0495 -1.8688
H -0.5784 1.0170 -1.6558
H 4.5992 -5.9984 -0.9156
C 3.5131 -5.2858 0.6581
C -1.3186 0.2740 -1.3493
H -1.1507 2.8243 2.4265
H -0.7028 6.6147 0.5350
H -1.5330 -1.2936 0.0926
H -1.5722 -0.2950 -2.2476
H -0.0175 -3.4082 0.2134
C -3.5962 2.2855 0.9145
H 0.0262 -2.0770 -1.7148
C 2.5578 -3.4217 -1.3400
H 4.1657 -4.3156 -2.4661
H 0.6596 -2.1575 1.2348
H 2.1260 -0.3850 -0.3247
H 2.8671 -2.5817 0.5773
C -2.5778 0.9770 -0.8640
SMILES: C(C[C@H]1CS[C@H]2CNCC[C@@H]2C1)CN1CC[C@@H]2CCOC[C@@H]21

54
C18H32N2OS
C 2.3881 2.4457 -5.2773
N 1.7214 0.9699 -1.8952
C -2.1693 -2.1617 2.8193
H 2.7607 3.2759 -2.1808
C -3.2849 -3.8321 4.3307
H 1.0316 -0.4023 -0.5306
H -2.4112 -4.0132 6.1646
C -2.3814 -1.0058 1.8489
H -4.0844 -1.9256 3.7773
C 3.3623 0.7287 -3.5670
H -1.6257 -2.9610 2.3005
H -0.0288 -0.2268 -1.9265
H -0.5933 -2.5768 5.8671
N -2.4976 -3.3118 5.4422
S 0.3348 -1.2153 3.5074
C 1.7571 3.3004 -2.6213
C 2.7275 3.7918 -4.6639
H 4.0660 1.4834 -3.2118
H -2.7863 -4.6800 3.8350
H 2.7574 4.5676 -5.4258
H -2.0088 1.4438 0.7756
C -1.3181 -1.7469 4.0169
H 1.5643 0.5637 -4.6768
H 2.2306 -0.9100 -2.7540
H -3.0383 -1.3361 1.0389
H -2.9127 -0.2007 2.3714
C -0.1627 0.0688 2.3400
H 1.4850 2.5723 -5.8770
H -1.8044 -0.9131 4.5323
H 0.7695 0.4463 1.9204
H -0.6369 0.8889 2.8865
C -0.2455 1.3234 -0.4438
H -0.6200 -3.7114 4.5051
H -0.5849 -1.2523 0.7233
H -0.6223 2.0876 -1.1271
H 1.0731 3.7043 -1.8768
H -2.1097 0.2544 -0.5046
C 2.1410 1.3732 -4.2203
H 0.3904 1.8439 0.2749
C -3.5012 -2.7248 3.3127
H 3.8914 0.0520 -4.2363
H -4.2398 -4.1872 4.7166
H 3.1864 2.1308 -5.9537
H -4.0745 -3.1041 2.4640
O 1.7380 4.1805 -3.7286
C 2.7131 0.0118 -2.3941
C 0.6090 0.3335 -1.2183
C -1.4379 0.6712 0.2519
C -1.1722 -2.8979 5.0014
C 1.3563 1.8757 -2.9983
H 3.7052 3.7621 -4.1661
H 3.4094 -0.2615 -1.6016
C -1.0968 -0.4398 1.2480
H 0.2803 1.8469 -3.1953
SMILES: C(C[C@H]1CS[C@@H]2CNCC[C@H]2C1)CN1CC[C@@H]2CCOC[C@@H]21

43
C15H26OS
H 4.7056 -1.5742 -4.1794
H -0.9891 -2.3557 1.8715
H 4.8404 0.1047 -3.4692
H -2.2576 -1.1981 -0.0330
H -3.5092 -1.1143 4.6850
C -2.4043 -0.3617 0.6557
H -3.2328 0.5531 5.1621
O 2.3842 0.8962 -4.0717
C -3.0116 0.1951 3.0472
H 0.1094 -1.9350 4.1011
H 4.2421 -0.5257 -6.4528
H 1.3882 1.2747 -0.1896
H 1.0894 -0.2285 -2.9318
H -1.3172 -0.8765 5.8589
H 1.9166 2.6202 -2.2433
H -1.3670 1.0158 -1.4726
C -1.4272 -0.5843 4.8139
H 4.3861 1.1270 -5.6876
H 2.3374 -1.0280 -4.8842
C -0.5794 0.6663 -0.7955
C -2.5434 -0.8897 2.0780
H -3.2914 0.1866 0.3318
C -2.8778 -0.2388 4.5015
H -4.0459 0.4543 2.8110
H 0.2760 2.5993 -0.4653
H -1.5008 -2.6253 4.1605
H 2.5996 0.2237 -2.1303
H -1.4184 1.5383 0.9668
C 3.0061 -0.2071 -4.6462
C 0.5980 1.6313 -0.8569
H -0.2806 -0.3289 -1.1320
C -1.1565 -1.4345 2.4316
C -0.9434 -1.7153 3.9160
C -1.1695 0.5405 0.5995
H -2.4141 1.0984 2.9000
H -0.8052 0.2996 4.6566
C 1.1658 1.8288 -2.2583
C 1.8177 0.5810 -2.8109
H 0.3781 2.1503 -2.9433
H -3.2585 -1.7183 2.1111
S 0.0235 -0.1926 1.7840
C 4.1310 0.0854 -5.5708
C 4.4054 -0.5382 -4.2193
SMILES: C(CC[C@H]1C[C@@H]2CCCC[C@@H]2S1)COC1CC1

24
C7H9N7O
C 0.4234 -0.8177 -1.8237
C -0.9001 -1.2158 -1.2428
H -2.9104 0.5144 1.6636
H 5.2110 2.4847 0.8140
N -4.5881 -1.9009 0.4960
H -5.1766 -0.6648 2.1155
H 1.1201 -1.6507 -1.7171
N -3.2855 -0.2714 1.1640
H 3.8329 1.0863 -1.1327
H 0.5408 0.1573 0.7180
O 3.5767 2.0528 1.9740
C 2.3799 0.9328 0.5760
N -1.4542 -0.4980 -0.3440
N -3.4579 -1.8965 -0.2956
H 0.3687 1.1341 -1.3048
C -4.4608 -0.9258 1.3574
N 2.3600 1.3819 1.8071
N 1.3521 0.1287 0.1116
C 4.2535 1.9948 0.8190
N 1.0296 0.3638 -1.2501
C -2.6962 -0.9196 0.1241
H -1.3742 -2.1248 -1.6157
H 0.2897 -0.6514 -2.8962
C 3.5655 1.3060 -0.1176
SMILES: C(/CNNc1ccon1)=N\c1nnc[nH]1

47
C16H23N3O3S2
C -2.2681 2.6622 3.0601
N -3.8782 -1.9805 2.0139
H -0.7079 -1.2343 2.8791
H 1.9220 1.8975 -3.5120
H 5.0443 -1.8972 -4.8758
C 3.3284 0.2767 -3.6947
C -3.0859 -2.0980 4.0406
H -0.9005 1.2134 4.0180
C -2.7769 -1.6733 2.7929
H -3.8280 2.9851 1.5316
N -4.7740 -2.5311 2.6969
H -1.4201 3.3426 3.0809
H -1.3602 -1.4479 1.2634
C -1.8274 1.2393 3.4463
H -2.7925 0.8131 0.2513
H -3.0096 3.0462 3.7579
H 0.1666 0.6811 -2.2633
C 1.2747 1.1014 -0.0105
C -2.8441 1.0486 1.3136
C -1.6621 0.5133 2.1176
C 2.8691 -1.7344 -2.3034
C 3.3415 -1.2418 -3.6666
H 3.7227 0.6405 -4.6451
H 3.9660 0.6685 -2.9002
H -0.7955 1.4905 -0.3745
H -0.4023 -0.2120 -0.0902
H 1.2881 0.4890 -4.3624
C 1.2119 0.3585 -2.2307
S 1.0967 -1.4667 -2.1032
O -4.3063 -2.6339 4.0396
H 3.3780 -1.1873 -1.5112
H -3.7535 0.5833 1.6947
H -2.6043 0.7400 4.0269
H -2.5540 -2.0879 4.9742
H 5.4178 -1.6078 -3.1510
H -2.1857 3.0732 0.9235
O -0.4120 1.0006 1.6057
O 4.3652 -3.3401 -3.6293
N 1.9267 0.9082 -1.0847
C -0.1801 0.8111 0.2298
C 1.9027 0.8059 -3.5179
C -1.5644 -1.0119 2.2419
C -2.8357 2.5487 1.6234
C 4.6608 -1.9613 -3.8598
S 3.3865 -3.4677 -2.2633
H 1.8102 1.5082 0.8439
H 2.6493 -1.6317 -4.4181
SMILES: C(/COC1(Cc2conn2)CCCC1)=N/[C@H]1CC[C@H]2COS[C@@H]2S1